**Conformers, computed (isolated molecules, atoms numbered as in the SMILES, hydrogens last, from a machine-learned potential, ±0.1 kcal/mol)**

C#CCCC(=O)Oc1ccccc1:

conformer: shape | ΔE (kcal/mol)
1: C2-C3-C4-C5 180°; C3-C4-C5-O6 -1°; C4-C5-O7-C8 180°; C5-O7-C8-C9 114° | 0.00
2: C2-C3-C4-C5 -69°; C3-C4-C5-O6 -31°; C4-C5-O7-C8 179°; C5-O7-C8-C9 -127° | 0.40
3: C2-C3-C4-C5 69°; C3-C4-C5-O6 25°; C4-C5-O7-C8 -178°; C5-O7-C8-C9 90° | 0.58
4: C2-C3-C4-C5 57°; C3-C4-C5-O6 -131°; C4-C5-O7-C8 -176°; C5-O7-C8-C9 -109° | 0.67
5: C2-C3-C4-C5 179°; C3-C4-C5-O6 -85°; C4-C5-O7-C8 -178°; C5-O7-C8-C9 -65° | 1.28

CC(C)(C(=O)O)c1ccccc1:

1: C1-C2-C4-O5 132°; C2-C4-O6-H19 -178°; C1-C2-C7-C8 -10° | 0.00
2: C1-C2-C4-O5 25°; C2-C4-O6-H19 -177°; C1-C2-C7-C8 177° | 0.95
3: C1-C2-C4-O5 88°; C2-C4-O6-H19 176°; C1-C2-C7-C8 10° | 1.87
4: C1-C2-C4-O5 -97°; C2-C4-O6-H19 11°; C1-C2-C7-C8 -172° | 3.08
5: C1-C2-C4-O5 -49°; C2-C4-O6-H19 -3°; C1-C2-C7-C8 -14° | 6.47